**Computed geometry (isolated molecules, Å, at the energy minimum)**

CC(=O)[C@H]1CCN(/C(C)=N/OC(F)(F)F)C[C@@H]1C=O, C11H15F3N2O3:

34
C11H15F3N2O3
C -0.15 0.91 1.35
O -1.38 -0.01 3.74
H -0.49 -2.33 -0.73
F 0.12 1.83 -6.00
H -0.08 -2.51 1.70
H -0.39 -2.05 -3.25
H 1.32 -0.49 2.04
H 1.08 -1.66 -0.29
C -0.43 -0.20 -2.18
C -0.40 -1.56 1.27
H 1.32 0.87 -0.25
O 1.20 2.02 2.99
F 1.66 2.06 -4.51
H 1.51 -0.30 4.61
C 0.23 0.90 -0.13
N 0.10 0.83 -2.74
O -0.14 0.78 -4.15
C 0.66 -0.98 4.51
H -1.61 -0.92 -3.78
C 0.49 2.10 2.01
H 0.15 -1.08 5.46
H -1.23 1.05 1.42
C 0.23 -0.39 2.04
F -0.23 3.01 -4.23
C -0.00 -1.52 -0.19
H -1.48 -1.49 1.36
H -1.84 -1.80 -2.26
H 0.29 3.08 1.54
C -0.27 -0.41 3.48
N -0.39 -0.24 -0.79
H 1.04 -1.94 4.18
C 0.36 1.92 -4.70
H -0.12 1.81 -0.62
C -1.11 -1.31 -2.91

Rotational constants (GHz): 0.860, 0.153, 0.138

CC(=O)[C@H]1CCN(/C(C)=N\OC(F)(F)F)C[C@H]1C=O, C11H15F3N2O3:

34
C11H15F3N2O3
H -0.27 1.95 -1.50
C -1.94 -0.56 3.73
O 3.80 -1.08 -0.96
H -3.76 2.18 0.70
H 0.34 0.86 1.92
F -1.05 -1.39 4.26
H -3.43 1.31 -0.79
F -2.14 0.44 4.58
C 0.35 -0.09 -1.85
H 1.67 -2.42 -2.73
H 0.47 0.10 -2.92
C 1.52 -0.09 0.37
H 3.43 -2.39 -3.06
H -0.07 -1.08 -1.73
O 1.06 -2.43 0.07
F -3.08 -1.21 3.59
H 2.47 0.12 0.86
H -1.59 0.81 -1.77
H -2.53 2.78 -0.43
C 2.77 -0.99 -1.60
C 1.11 -1.47 0.82
C -1.96 1.08 0.75
C 1.70 -0.00 -1.14
H 0.86 -1.58 1.89
H 0.86 1.94 0.63
C -0.63 0.93 -1.29
C 0.49 0.93 0.85
O -1.41 -0.15 2.55
C -2.98 1.89 0.01
N -0.78 0.73 0.15
H 2.13 0.99 -1.35
N -2.35 0.75 1.94
C 2.55 -1.78 -2.86
H 2.36 -1.11 -3.70

Rotational constants (GHz): 0.666, 0.217, 0.182

CC(=O)[C@H]1CCN(/C=N/O)C[C@H]1C(=O)Nc1ccno1, C12H16N4O4:

36
C12H16N4O4
H 2.03 1.23 0.58
O -2.75 0.67 -2.48
H -1.42 0.58 -4.60
H 0.45 -5.74 0.84
O 1.54 -2.90 1.74
C -1.12 2.31 1.06
C -1.57 0.91 -2.51
H -1.72 2.29 1.97
H 1.30 2.66 -0.14
H 1.38 -0.65 1.08
H -2.73 2.01 -0.33
C -0.75 0.77 -3.77
H -0.64 2.53 -1.58
H -0.17 1.67 -3.95
C 1.09 1.65 0.23
N 0.98 -1.21 0.33
C 0.33 -3.64 0.02
H -0.28 1.28 3.34
O 1.47 -0.16 4.01
C 0.48 0.86 -0.92
C 0.42 1.10 2.53
N 0.19 1.77 1.37
C -1.79 1.54 -0.07
C 0.69 -4.69 0.91
H -0.07 -0.07 -3.66
H 2.00 -0.96 3.92
C 0.90 -2.56 0.61
H -0.25 -3.67 -0.88
C 0.31 -0.65 -0.72
O -0.36 -1.30 -1.50
H -2.02 0.52 0.25
C -0.88 1.50 -1.28
N 1.43 0.32 2.68
N 1.39 -4.29 1.93
H -1.00 3.36 0.77
H 1.15 0.95 -1.78

Rotational constants (GHz): 0.466, 0.278, 0.194